Proton affinities (computed, isolated molecules, 298.15 K, from a machine-learned potential, ±0.5 kcal/mol)

COCC(O)C[N+](=O)[O-]

ion formed: atom, proton affinity (kcal/mol)
C[OH+]CC(O)C[N+](=O)[O-]: O, 198.7
COCC([OH2+])C[N+](=O)[O-]: O, 196.1

COCC(O)Cc1ccccc1

COCC([OH2+])Cc1ccccc1: O, 204.5
C[OH+]CC(O)Cc1ccccc1: O, 203.8

COCC(O)Cc1ccco1

COCC([OH2+])Cc1ccco1: O, 206.3
C[OH+]CC(O)Cc1ccco1: O, 203.8

COCC(O)[Si](C)(C)C

C[OH+]CC(O)[Si](C)(C)C: O, 205.0
COCC([OH2+])[Si](C)(C)C: O, 202.8

COCC(O)c1ccc([N+](=O)[O-])cc1

C[OH+]CC(O)c1ccc([N+](=O)[O-])cc1: O, 195.0
COCC([OH2+])c1ccc([N+](=O)[O-])cc1: O, 191.6

COCCC(O)C#N

C[OH+]CCC(O)C#N: O, 198.2
COCCC(O)C#[NH+]: N, 190.0

COCCC(O)C=O

C[OH+]CCC(O)C=O: O, 205.7

COCCC(O)c1ccc(C(F)(F)F)cc1

C[OH+]CCC(O)c1ccc(C(F)(F)F)cc1: O, 207.1